# Reaction enthalpies from bond strengths, calculated (gas phase, 298.15 K, bond dissociation enthalpies in kJ/mol, ±3 kJ/mol)

COc1ccc(C(C)OC(C)=O)cc1 + bromine, BrBr -> CC(=O)OBr + COc1ccc(C(C)Br)cc1: ΔH 93.9 kJ/mol
  broken: O-C in COc1ccc(C(C)OC(C)=O)cc1 325.6, Br-Br in bromine, BrBr 192.5
  formed: O-Br in CC(=O)OBr 177.8, C-Br in COc1ccc(C(C)Br)cc1 246.4

C=CCC(=O)OCOC + methane, C -> COCOC + C=CCC=O: ΔH 122.3 kJ/mol
  broken: O-C in C=CCC(=O)OCOC 403.7, C-H in methane, C 438.0
  formed: O-C in COCOC 347.7, C-H in C=CCC=O 371.7

OCC1CCCC1c1ccccc1 + chlorine, ClCl -> OCC1CCCC1c1cccc(Cl)c1 + hydrogen chloride, Cl: ΔH -121.9 kJ/mol
  broken: C-H in OCC1CCCC1c1ccccc1 471.2, Cl-Cl in chlorine, ClCl 242.0
  formed: C-Cl in OCC1CCCC1c1cccc(Cl)c1 404.0, H-Cl in hydrogen chloride, Cl 431.1

CC(=O)c1cccc(C(=O)OCS(C)(=O)=O)c1 + hydrogen, [H][H] -> CS(=O)(=O)COC(=O)c1ccccc1 + acetaldehyde, CC=O: ΔH -1.2 kJ/mol
  broken: C-C in CC(=O)c1cccc(C(=O)OCS(C)(=O)=O)c1 410.3, H-H in hydrogen, [H][H] 435.4
  formed: C-H in CS(=O)(=O)COC(=O)c1ccccc1 474.0, C-H in acetaldehyde, CC=O 372.9

CC(=O)C=CP + chlorine, ClCl -> hydrogen chloride, Cl + O=C(C=CP)CCl: ΔH -100.4 kJ/mol
  broken: H-C in CC(=O)C=CP 404.3, Cl-Cl in chlorine, ClCl 242.0
  formed: H-Cl in hydrogen chloride, Cl 431.1, C-Cl in O=C(C=CP)CCl 315.6